Enthalpies of homolysis (computed, gas phase, 298.15 K, from a machine-learned potential, ±1.8 kJ/mol)

[O-][N+]#Cc1ccco1:

{"bond": "C-C", "radicals_formed": "[C]#[N+][O-] + [c]1ccco1", "enthalpy_of_homolysis_kj_per_mol": 488.7}
{"bond": "C-H", "radicals_formed": "[O-][N+]#Cc1cc[c]o1 + [H]", "enthalpy_of_homolysis_kj_per_mol": 503.1}
{"bond": "C-H", "radicals_formed": "[O-][N+]#Cc1c[c]co1 + [H]", "enthalpy_of_homolysis_kj_per_mol": 503.7}
{"bond": "C-H", "radicals_formed": "[O-][N+]#Cc1[c]cco1 + [H]", "enthalpy_of_homolysis_kj_per_mol": 505.9}

[O-][N+]#Cc1cccs1:

{"bond": "C-C", "radicals_formed": "[C]#[N+][O-] + [c]1cccs1", "enthalpy_of_homolysis_kj_per_mol": 480.2}
{"bond": "C-H", "radicals_formed": "[O-][N+]#Cc1c[c]cs1 + [H]", "enthalpy_of_homolysis_kj_per_mol": 485.6}
{"bond": "C-H", "radicals_formed": "[O-][N+]#Cc1[c]ccs1 + [H]", "enthalpy_of_homolysis_kj_per_mol": 489.4}
{"bond": "C-H", "radicals_formed": "[O-][N+]#Cc1cc[c]s1 + [H]", "enthalpy_of_homolysis_kj_per_mol": 492.4}

C=C(C)C(Cl)Cl:

{"bond": "C-Cl", "radicals_formed": "C=C(C)[CH]Cl + [Cl]", "enthalpy_of_homolysis_kj_per_mol": 280.4}
{"bond": "C-H", "radicals_formed": "C=C(C)[C](Cl)Cl + [H]", "enthalpy_of_homolysis_kj_per_mol": 354.6}
{"bond": "C-H", "radicals_formed": "[CH2]C(=C)C(Cl)Cl + [H]", "enthalpy_of_homolysis_kj_per_mol": 378.6}
{"bond": "C-C", "radicals_formed": "C=[C]C + Cl[CH]Cl", "enthalpy_of_homolysis_kj_per_mol": 400.4}
{"bond": "C-C", "radicals_formed": "C=[C]C(Cl)Cl + [CH3]", "enthalpy_of_homolysis_kj_per_mol": 428.4}
{"bond": "C-H", "radicals_formed": "[CH]=C(C)C(Cl)Cl + [H]", "enthalpy_of_homolysis_kj_per_mol": 471.0}

C=CC(Cl)Cl:

{"bond": "C-Cl", "radicals_formed": "C=C[CH]Cl + [Cl]", "enthalpy_of_homolysis_kj_per_mol": 272.9}
{"bond": "C-H", "radicals_formed": "C=C[C](Cl)Cl + [H]", "enthalpy_of_homolysis_kj_per_mol": 347.4}
{"bond": "C-C", "radicals_formed": "[CH]=C + Cl[CH]Cl", "enthalpy_of_homolysis_kj_per_mol": 405.8}
{"bond": "C-H", "radicals_formed": "C=[C]C(Cl)Cl + [H]", "enthalpy_of_homolysis_kj_per_mol": 461.2}
{"bond": "C-H", "radicals_formed": "[CH]=CC(Cl)Cl + [H]", "enthalpy_of_homolysis_kj_per_mol": 468.5}